Reaction enthalpies from bond strengths (calculated, isolated molecules, 298.15 K, bond dissociation enthalpies in kcal/mol, from a machine-learned potential, ±0.6 kcal/mol)

C=CC1CCN(S)C(=O)C1 + hydrogen sulfide, S → O=C1CC(S)CCN1S + ethylene, C=C: ΔH 6.3 kcal/mol
  broken: C-C in C=CC1CCN(S)C(=O)C1 99.8, S-H in hydrogen sulfide, S 90.9
  formed: C-S in O=C1CC(S)CCN1S 73.9, C-H in ethylene, C=C 110.5

C=CN1CCC(C#N)CC1=O + chloromethane, CCl → methane, C + C=CN1CCC(Cl)(C#N)CC1=O: ΔH -1.9 kcal/mol
  broken: H-C in C=CN1CCC(C#N)CC1=O 90.7, C-Cl in chloromethane, CCl 83.6
  formed: H-C in methane, C 104.7, C-Cl in C=CN1CCC(Cl)(C#N)CC1=O 71.5

C=CN1CCC(C(=O)O)CC1=O + hydrogen fluoride, F → O=C(O)F + C=CN1CCCCC1=O: ΔH 6.5 kcal/mol
  broken: C-C in C=CN1CCC(C(=O)O)CC1=O 91.2, F-H in hydrogen fluoride, F 136.3
  formed: C-F in O=C(O)F 121.6, C-H in C=CN1CCCCC1=O 99.4

C=CN1CCC(C(F)(F)F)CC1=O + bromine, BrBr → O=C1CC(C(F)(F)F)CCN1Br + C=CBr: ΔH 20.6 kcal/mol
  broken: N-C in C=CN1CCC(C(F)(F)F)CC1=O 108.4, Br-Br in bromine, BrBr 46.0
  formed: N-Br in O=C1CC(C(F)(F)F)CCN1Br 54.0, C-Br in C=CBr 79.8